Tautomeric equilibria (computed, isolated molecules, 298.15 K, machine-learned potential, ±0.4 kcal/mol):

tautomer A: tautomer B, ΔH (A to B) (kcal/mol), ΔG (A to B) (kcal/mol)
C=C(O)c1cc(CC)cc(C(=O)OC)c1: CCc1cc(C(C)=O)cc(C(=O)OC)c1, -12.4, -12.8
C=CC=C(O)C=CO: C=CC=C(O)CC=O, -2.9, -3.5
CC=CC(O)=CC=O: C=CC=C(O)CC=O, 13.8, 13.0
C=CCC(=O)CC=O: C=CC=C(O)CC=O, 3.4, 4.2
CC=CC(=O)C=CO: C=CC=C(O)CC=O, 13.3, 12.7